# Calculated reaction enthalpies from bond strengths (isolated molecules, 298.15 K, bond dissociation enthalpies in kJ/mol, ±2 kJ/mol)

FC(F)(F)c1cccc(CCS)c1 + chlorine, ClCl -> FC(F)(F)c1cccc(C(Cl)CS)c1 + hydrogen chloride, Cl: ΔH -122 kJ/mol
  broken: C-H in FC(F)(F)c1cccc(CCS)c1 369, Cl-Cl in chlorine, ClCl 242
  formed: C-Cl in FC(F)(F)c1cccc(C(Cl)CS)c1 302, H-Cl in hydrogen chloride, Cl 431

FC(F)(F)CCCCC(F)(F)F + chlorine, ClCl -> FC(F)(F)CCCCl + FC(F)(F)CCl: ΔH -71 kJ/mol
  broken: C-C in FC(F)(F)CCCCC(F)(F)F 388, Cl-Cl in chlorine, ClCl 242
  formed: C-Cl in FC(F)(F)CCCCl 355, C-Cl in FC(F)(F)CCl 346